## Bond lengths and angles (computed, gas phase, atoms numbered as in the SMILES, hydrogens last)

### C[S@](=O)/C=C/[C@@H](O)Br

| bond | length (Å) |
| --- | --- |
| C1-S2 | 1.800 |
| S2=O3 | 1.479 |
| S2-C4 | 1.774 |
| C4=C5 | 1.329 |
| C5-C6 | 1.482 |
| C6-O7 | 1.377 |
| C6-Br8 | 1.996 |
| C1-H9 | 1.088 |
| C1-H10 | 1.089 |
| C1-H11 | 1.087 |
| C4-H12 | 1.082 |
| C5-H13 | 1.083 |
| C6-H14 | 1.088 |
| O7-H15 | 0.960 |

| angle | value (degrees) |
| --- | --- |
| C1-S2-O3 | 106.9 |
| C1-S2-C4 | 95.5 |
| O3-S2-C4 | 107.3 |
| S2-C4-C5 | 118.6 |
| C4-C5-C6 | 123.1 |
| C5-C6-O7 | 111.2 |
| C5-C6-Br8 | 107.4 |
| O7-C6-Br8 | 110.7 |

### C[S@](=O)/C=C\[C@H](O)Br

| bond | length (Å) |
| --- | --- |
| C1-S2 | 1.798 |
| S2=O3 | 1.491 |
| S2-C4 | 1.774 |
| C4=C5 | 1.337 |
| C5-C6 | 1.497 |
| C6-O7 | 1.342 |
| C6-Br8 | 2.047 |
| C1-H9 | 1.088 |
| C1-H10 | 1.088 |
| C1-H11 | 1.087 |
| C4-H12 | 1.084 |
| C5-H13 | 1.084 |
| C6-H14 | 1.083 |
| O7-H15 | 0.985 |

| angle | value (degrees) |
| --- | --- |
| C1-S2-O3 | 105.7 |
| C1-S2-C4 | 95.4 |
| O3-S2-C4 | 110.8 |
| S2-C4-C5 | 130.6 |
| C4-C5-C6 | 131.5 |
| C5-C6-O7 | 120.0 |
| C5-C6-Br8 | 102.8 |
| O7-C6-Br8 | 112.3 |

### C[S@](=O)/C=C\[C@@H](O)Br

| bond | length (Å) |
| --- | --- |
| C1-S2 | 1.798 |
| S2=O3 | 1.493 |
| S2-C4 | 1.778 |
| C4=C5 | 1.337 |
| C5-C6 | 1.493 |
| C6-O7 | 1.353 |
| C6-Br8 | 2.017 |
| C1-H9 | 1.088 |
| C1-H10 | 1.087 |
| C1-H11 | 1.088 |
| C4-H12 | 1.083 |
| C5-H13 | 1.084 |
| C6-H14 | 1.085 |
| O7-H15 | 0.987 |

| angle | value (degrees) |
| --- | --- |
| C1-S2-O3 | 106.3 |
| C1-S2-C4 | 97.2 |
| O3-S2-C4 | 110.0 |
| S2-C4-C5 | 129.4 |
| C4-C5-C6 | 130.6 |
| C5-C6-O7 | 118.9 |
| C5-C6-Br8 | 104.0 |
| O7-C6-Br8 | 112.5 |

### C[S@](=O)/C=C/[C@@H](O)[C@@H]1CO1

| bond | length (Å) |
| --- | --- |
| C1-S2 | 1.799 |
| S2=O3 | 1.481 |
| S2-C4 | 1.772 |
| C4=C5 | 1.328 |
| C5-C6 | 1.493 |
| C6-O7 | 1.407 |
| C6-C8 | 1.515 |
| C8-C9 | 1.457 |
| C9-O10 | 1.442 |
| O10-C8 | 1.428 |
| C1-H11 | 1.088 |
| C1-H12 | 1.089 |
| C1-H13 | 1.087 |
| C4-H14 | 1.082 |
| C5-H15 | 1.086 |
| C6-H16 | 1.098 |
| O7-H17 | 0.964 |
| C8-H18 | 1.084 |
| C9-H19 | 1.081 |
| C9-H20 | 1.081 |

| angle | value (degrees) |
| --- | --- |
| C1-S2-O3 | 106.9 |
| C1-S2-C4 | 96.0 |
| O3-S2-C4 | 107.3 |
| S2-C4-C5 | 118.6 |
| C4-C5-C6 | 123.7 |
| C5-C6-O7 | 110.2 |
| C5-C6-C8 | 110.3 |
| O7-C6-C8 | 110.8 |
| C6-C8-C9 | 121.1 |
| C6-C8-O10 | 114.0 |
| C9-C8-O10 | 60.0 |
| C8-C9-O10 | 59.0 |
| C9-O10-C8 | 61.0 |

### C[S@](=O)/C=C/[C@H](O)F

| bond | length (Å) |
| --- | --- |
| C1-S2 | 1.799 |
| S2=O3 | 1.479 |
| S2-C4 | 1.775 |
| C4=C5 | 1.329 |
| C5-C6 | 1.497 |
| C6-O7 | 1.379 |
| C6-F8 | 1.385 |
| C1-H9 | 1.087 |
| C1-H10 | 1.089 |
| C1-H11 | 1.088 |
| C4-H12 | 1.082 |
| C5-H13 | 1.084 |
| C6-H14 | 1.088 |
| O7-H15 | 0.961 |

| angle | value (degrees) |
| --- | --- |
| C1-S2-O3 | 107.1 |
| C1-S2-C4 | 95.6 |
| O3-S2-C4 | 107.3 |
| S2-C4-C5 | 118.9 |
| C4-C5-C6 | 123.6 |
| C5-C6-O7 | 112.3 |
| C5-C6-F8 | 109.2 |
| O7-C6-F8 | 109.9 |

### C[S@](=O)/C=C\[C@@H](O)F

| bond | length (Å) |
| --- | --- |
| C1-S2 | 1.798 |
| S2=O3 | 1.492 |
| S2-C4 | 1.784 |
| C4=C5 | 1.335 |
| C5-C6 | 1.509 |
| C6-O7 | 1.356 |
| C6-F8 | 1.396 |
| C1-H9 | 1.087 |
| C1-H10 | 1.088 |
| C1-H11 | 1.087 |
| C4-H12 | 1.084 |
| C5-H13 | 1.085 |
| C6-H14 | 1.090 |
| O7-H15 | 0.983 |

| angle | value (degrees) |
| --- | --- |
| C1-S2-O3 | 106.6 |
| C1-S2-C4 | 96.9 |
| O3-S2-C4 | 110.1 |
| S2-C4-C5 | 129.6 |
| C4-C5-C6 | 130.8 |
| C5-C6-O7 | 117.6 |
| C5-C6-F8 | 105.6 |
| O7-C6-F8 | 111.1 |